# Electron affinities of radicals, calculated (gas phase, 298.15 K, ±2 kJ/mol)

radical	anion	electron affinity (kJ/mol)
[O]c1cccc2ccc(S)cc12	[O-]c1cccc2ccc(S)cc12	233
[O]c1cccc2ccc(F)cc12	[O-]c1cccc2ccc(F)cc12	233
[O]c1cccc2ccc(Cl)cc12	[O-]c1cccc2ccc(Cl)cc12	242
Oc1cccc2ccc([S])cc12	Oc1cccc2ccc([S-])cc12	250